Calculated bond dissociation enthalpies of Fc1ccc2ccc(C(F)(F)F)nc2c1 (isolated molecules, 298.15 K, ±0.6 kcal/mol)

bond	radicals formed	bond dissociation enthalpy (kcal/mol)
C-C	Fc1ccc2cc[c]nc2c1 + F[C](F)F	102.5
C-H	Fc1ccc2[c]cc(C(F)(F)F)nc2c1 + hydrogen atom ([H])	113.2
C-H	Fc1c[c]c2ccc(C(F)(F)F)nc2c1 + hydrogen atom ([H])	113.6
C-H	Fc1ccc2c[c]c(C(F)(F)F)nc2c1 + hydrogen atom ([H])	114.8
C-H	Fc1[c]cc2ccc(C(F)(F)F)nc2c1 + hydrogen atom ([H])	115.6
C-F	F[C](F)c1ccc2ccc(F)cc2n1 + fluorine atom ([F])	117.4
C-H	Fc1[c]c2nc(C(F)(F)F)ccc2cc1 + hydrogen atom ([H])	118.1
C-F	fluorine atom ([F]) + FC(F)(F)c1ccc2cc[c]cc2n1	126.2